**Calculated geometry and vibrations (isolated molecules, Å, at the energy minimum)**

C=C(C)/C=C/c1cccc(S)c1, C11H12S:

24
C=C(C)/C=C/c1cccc(S)c1
H -1.052 -2.277 2.474
H -0.753 3.053 -3.585
H 0.166 -3.309 3.232
H 1.596 0.278 1.352
S -2.949 1.085 -3.615
C -0.029 -2.647 2.391
C 0.490 2.438 -1.943
H 1.200 3.239 -2.094
C -1.521 1.299 -2.602
H 2.620 -0.585 3.280
C -0.225 0.486 -0.712
H 2.015 -2.130 4.097
H -2.678 2.076 -4.468
H 1.552 1.631 -0.276
C -0.085 -0.507 0.356
H -2.031 -0.422 -1.425
C 1.916 -1.405 3.302
C 0.687 1.530 -0.915
C -0.610 2.334 -2.790
C -1.322 0.384 -1.569
H -0.826 -1.297 0.347
C 0.852 -0.510 1.320
H 0.032 -3.230 1.472
C 0.953 -1.514 2.372

Frequencies (harmonic, cm-1): 15, 78, 86, 99, 158, 182, 211, 219, 240, 269, 355, 416, 435, 460, 481, 506, 577, 635, 688, 714, 714, 788, 863, 864, 894, 897, 904, 910, 942, 983, 992, 1002, 1014, 1044, 1068, 1109, 1138, 1192, 1236, 1289, 1315, 1340, 1350, 1352, 1414, 1442, 1456, 1491, 1506, 1520, 1616, 1636, 1659, 1685, 2719, 3036, 3098, 3133, 3147, 3155, 3162, 3167, 3182, 3195, 3207, 3238
Zero-point energy: 121.4 kcal/mol
Entropy at 298.15 K (vibrations below 60 cm^-1 counted as 60): 460.7 J/(mol K)
Rotational constants (GHz): 2.001, 0.328, 0.283

C=C(C)/C=C\c1cccc(S)c1, C11H12S:

24
C=C(C)/C=C\c1cccc(S)c1
C 0.917 -0.427 -0.909
C -0.451 -0.692 -0.848
C -1.434 0.395 -1.022
C -0.861 1.985 0.891
H -0.572 3.640 2.177
H 0.911 0.817 1.309
H 3.517 0.146 -1.045
C -1.026 3.262 1.272
H 2.128 -3.565 -0.473
H 1.247 0.590 -1.073
C 0.047 -3.035 -0.542
C -0.881 -2.011 -0.683
S 3.587 -1.169 -0.818
C 1.409 -2.764 -0.580
C -1.551 1.538 -0.324
H -0.580 0.084 1.856
H 0.093 1.470 2.728
H -1.940 -2.226 -0.652
H -2.303 2.235 -0.679
C -0.063 1.036 1.742
H -2.136 0.250 -1.836
H -0.290 -4.052 -0.402
C 1.847 -1.455 -0.770
H -1.615 3.951 0.682

Frequencies (harmonic, cm-1): 23, 50, 69, 106, 165, 185, 200, 249, 282, 290, 379, 412, 427, 448, 505, 531, 582, 684, 693, 713, 736, 785, 797, 820, 890, 907, 913, 925, 941, 990, 992, 997, 1014, 1044, 1064, 1108, 1130, 1188, 1204, 1255, 1298, 1340, 1346, 1408, 1431, 1451, 1460, 1490, 1500, 1512, 1613, 1635, 1651, 1685, 2718, 3047, 3118, 3130, 3136, 3144, 3157, 3177, 3181, 3189, 3204, 3236
Zero-point energy: 121.4 kcal/mol
Entropy at 298.15 K (vibrations below 60 cm^-1 counted as 60): 459.2 J/(mol K)
Rotational constants (GHz): 1.266, 0.508, 0.409

C=C(C)c1cccc(/C=C/B(O)O)c1, C11H13BO2:

27
C=C(C)c1cccc(/C=C/B(O)O)c1
H 0.210 2.683 -0.638
H 2.380 1.731 4.985
O 2.606 3.636 3.593
C -1.211 -2.442 -1.393
C -1.235 -2.955 -2.805
B 1.987 2.465 3.241
H -0.293 -2.747 -3.313
H -1.438 -0.365 -3.132
H -2.027 -2.480 -3.384
C -0.065 1.648 -0.784
H -1.828 -4.266 -0.539
C 1.344 2.234 1.846
H 2.600 4.289 2.894
H -1.591 -2.872 0.648
C -0.634 1.251 -1.982
O 1.947 1.469 4.170
H -1.411 -4.028 -2.817
C -0.996 -0.078 -2.189
H 0.792 0.267 2.254
C -1.555 -3.234 -0.369
H -0.799 1.977 -2.766
C 0.781 1.060 1.513
C -0.227 -0.613 0.016
C 0.154 0.710 0.233
C -0.811 -1.031 -1.185
H -0.035 -1.341 0.794
H 1.357 3.032 1.108

Frequencies (harmonic, cm-1): 20, 38, 70, 78, 97, 144, 174, 212, 225, 263, 290, 364, 391, 449, 465, 473, 505, 520, 532, 552, 590, 622, 658, 698, 733, 736, 810, 855, 859, 892, 915, 924, 926, 964, 994, 1012, 1015, 1022, 1027, 1034, 1068, 1116, 1144, 1194, 1226, 1241, 1306, 1340, 1347, 1354, 1379, 1413, 1426, 1445, 1465, 1490, 1505, 1527, 1626, 1644, 1673, 1684, 3036, 3098, 3125, 3133, 3147, 3152, 3179, 3183, 3198, 3208, 3241, 3864, 3898
Zero-point energy: 137.5 kcal/mol
Entropy at 298.15 K (vibrations below 60 cm^-1 counted as 60): 492.9 J/(mol K)
Rotational constants (GHz): 1.652, 0.268, 0.234

C=C(C)c1cccc(/C=C\B(O)O)c1, C11H13BO2:

27
C=C(C)c1cccc(/C=C\B(O)O)c1
O -2.625 -0.382 -0.146
H -0.029 2.952 2.441
C 0.400 -0.310 0.140
C 1.702 -0.004 -2.282
H 0.235 -3.520 -0.747
H 2.050 3.673 1.660
H 2.917 2.819 0.272
C 1.066 1.983 0.878
C -0.078 2.039 1.852
H 2.203 0.123 -3.232
H -4.282 -1.306 1.265
O -3.657 -2.025 1.149
H -1.877 -3.774 0.221
C 0.379 -1.359 -0.784
C 1.692 1.038 -1.365
H -0.050 1.195 2.541
C 2.063 2.874 0.933
H 2.171 1.975 -1.613
C 1.061 -1.203 -1.993
H -1.851 -0.181 -0.677
H 1.067 -2.011 -2.712
C 1.056 0.894 -0.127
C -1.550 -2.756 0.039
H -0.090 -0.457 1.093
B -2.616 -1.654 0.352
C -0.322 -2.624 -0.492
H -1.037 2.001 1.335

Frequencies (harmonic, cm-1): 30, 38, 50, 73, 145, 156, 197, 211, 252, 271, 356, 365, 396, 431, 456, 486, 517, 537, 550, 562, 613, 663, 692, 704, 715, 743, 774, 798, 832, 904, 916, 932, 937, 966, 999, 1015, 1022, 1025, 1033, 1049, 1068, 1111, 1138, 1178, 1190, 1244, 1292, 1323, 1344, 1354, 1414, 1418, 1434, 1455, 1462, 1492, 1505, 1522, 1620, 1644, 1664, 1684, 3035, 3097, 3127, 3133, 3149, 3152, 3179, 3191, 3197, 3205, 3241, 3841, 3854
Zero-point energy: 137.8 kcal/mol
Entropy at 298.15 K (vibrations below 60 cm^-1 counted as 60): 484.8 J/(mol K)
Rotational constants (GHz): 0.987, 0.481, 0.353

C=C(C)c1cccc(/C=C/C(F)(F)F)c1, C12H11F3:

26
C=C(C)c1cccc(/C=C/C(F)(F)F)c1
F 2.133 4.434 -2.439
F 0.055 4.970 -2.565
C 0.935 4.235 -1.869
C 0.696 -1.551 2.939
C 0.046 0.036 0.532
H 0.447 2.601 0.181
C 0.566 2.793 -1.886
C 0.345 2.095 -0.771
H 1.353 -0.710 2.772
C -0.713 -1.405 -1.700
C -0.391 -0.065 -1.832
H -0.902 -3.078 -0.381
C -0.648 -2.031 -0.458
C -0.249 -1.324 0.678
C -0.145 -1.993 1.995
H -0.658 -4.045 1.608
C -0.005 0.673 -0.706
H -0.462 0.411 -2.800
H -2.036 -3.021 1.982
H 0.510 2.362 -2.875
H 0.312 0.617 1.405
F 0.993 4.748 -0.638
H -1.023 -1.970 -2.568
C -0.991 -3.212 2.229
H 0.758 -2.044 3.898
H -0.927 -3.525 3.268

Frequencies (harmonic, cm-1): 18, 39, 68, 80, 88, 145, 194, 214, 218, 252, 293, 368, 387, 400, 442, 478, 508, 530, 561, 573, 590, 619, 689, 696, 736, 750, 810, 853, 885, 901, 917, 924, 926, 967, 994, 1001, 1015, 1027, 1068, 1117, 1143, 1169, 1171, 1196, 1230, 1301, 1310, 1338, 1343, 1349, 1354, 1414, 1446, 1468, 1491, 1505, 1528, 1627, 1648, 1683, 1721, 3036, 3098, 3133, 3153, 3176, 3182, 3185, 3198, 3204, 3210, 3242
Zero-point energy: 125.2 kcal/mol
Entropy at 298.15 K (vibrations below 60 cm^-1 counted as 60): 496.3 J/(mol K)
Rotational constants (GHz): 1.477, 0.224, 0.203

C=C(C)c1cccc(/C=C\C(F)(F)F)c1, C12H11F3:

26
C=C(C)c1cccc(/C=C\C(F)(F)F)c1
H 2.457 -2.770 -0.985
F -1.860 -1.588 1.373
H 0.442 -0.431 0.932
F -2.353 -1.773 3.458
F -0.303 -1.520 2.859
C 0.097 0.250 0.171
C -1.278 2.117 -0.475
H 2.643 0.311 -2.947
H -2.183 0.627 3.686
C 1.728 -2.067 -0.587
H -1.761 2.304 2.122
C -1.563 -1.128 2.590
C -0.878 1.196 0.496
H 1.998 -1.856 0.448
H 0.748 -2.545 -0.572
H -2.018 2.866 -0.229
C 0.660 0.192 -1.104
C -1.479 1.297 1.833
C -1.751 0.348 2.736
H -1.082 2.749 -2.514
H 0.595 1.039 -3.079
H 3.362 -1.352 -2.597
C 0.205 1.095 -2.072
C 2.613 -0.605 -2.375
C 1.706 -0.811 -1.412
C -0.747 2.053 -1.757

Frequencies (harmonic, cm-1): 28, 42, 59, 68, 130, 154, 180, 213, 247, 286, 333, 359, 393, 430, 475, 495, 498, 532, 554, 564, 594, 632, 697, 708, 735, 753, 770, 820, 840, 913, 915, 931, 937, 968, 996, 1000, 1017, 1025, 1068, 1115, 1142, 1163, 1170, 1193, 1212, 1252, 1303, 1316, 1350, 1360, 1417, 1437, 1455, 1467, 1492, 1505, 1527, 1624, 1650, 1683, 1703, 3036, 3098, 3133, 3153, 3154, 3178, 3192, 3206, 3208, 3234, 3241
Zero-point energy: 125.4 kcal/mol
Entropy at 298.15 K (vibrations below 60 cm^-1 counted as 60): 489.9 J/(mol K)
Rotational constants (GHz): 0.934, 0.410, 0.307